Conformers, computed (gas phase, atoms numbered as in the SMILES, hydrogens last, ±0.4 kJ/mol)

**Cc1ccc(COCS)cc1**

{"conformer": "1", "shape": "C4-C5-C6-O7 127°; C5-C6-O7-C8 -64°; C6-O7-C8-S9 -68°; O7-C8-S9-H21 -67°", "energy_above_the_lowest_kj_per_mol": 0.00}
{"conformer": "2", "shape": "C4-C5-C6-O7 -143°; C5-C6-O7-C8 -175°; C6-O7-C8-S9 -70°; O7-C8-S9-H21 -69°", "energy_above_the_lowest_kj_per_mol": 5.12}
{"conformer": "3", "shape": "C4-C5-C6-O7 129°; C5-C6-O7-C8 174°; C6-O7-C8-S9 -72°; O7-C8-S9-H21 -70°", "energy_above_the_lowest_kj_per_mol": 5.17}
{"conformer": "4", "shape": "C4-C5-C6-O7 -10°; C5-C6-O7-C8 176°; C6-O7-C8-S9 71°; O7-C8-S9-H21 -89°", "energy_above_the_lowest_kj_per_mol": 8.49}
{"conformer": "5", "shape": "C4-C5-C6-O7 -49°; C5-C6-O7-C8 -67°; C6-O7-C8-S9 -176°; O7-C8-S9-H21 -74°", "energy_above_the_lowest_kj_per_mol": 10.97}

**O/N=C/c1ncn[nH]1**

{"conformer": "1", "shape": "H9-O1-N2-C3 -180°; N2-C3-C4-N5 -179°", "energy_above_the_lowest_kj_per_mol": 0.00}
{"conformer": "2", "shape": "H9-O1-N2-C3 -180°; N2-C3-C4-N5 0°", "energy_above_the_lowest_kj_per_mol": 19.38}

**O/N=C\c1ncn[nH]1**

{"conformer": "1", "shape": "H9-O1-N2-C3 -180°; N2-C3-C4-N5 -180°; hydrogen bond N8-H···O1 2.12 Å", "energy_above_the_lowest_kj_per_mol": 0.00}
{"conformer": "2", "shape": "H9-O1-N2-C3 0°; N2-C3-C4-N5 0°; hydrogen bond O1-H···N5 1.80 Å", "energy_above_the_lowest_kj_per_mol": 14.68}
{"conformer": "3", "shape": "H9-O1-N2-C3 180°; N2-C3-C4-N5 0°", "energy_above_the_lowest_kj_per_mol": 32.22}